Calculated positions (Å), displacements from the relaxed shape (Å), forces (eV/Å, ±0.009) and work on the way back, half of force times distance (eV), distorted molecules. Atoms in the order of the SMILES, hydrogens last

O=P(O)(O)C1CCCCC1

Positions:
O1 -1.188 1.092 2.971
P2 -0.492 0.009 2.230
O3 -1.395 -1.344 2.102
O4 0.827 -0.529 3.082
C5 0.105 0.304 0.666
C6 0.847 -0.891 0.006
C7 1.362 -0.544 -1.435
C8 0.246 -0.041 -2.298
C9 -0.454 1.122 -1.674
C10 -1.011 0.804 -0.293
H11 -2.240 -1.203 2.459
H12 0.795 -0.293 3.963
H13 0.843 1.149 0.766
H14 0.169 -1.718 -0.055
H15 1.702 -1.187 0.644
H16 1.875 -1.370 -1.862
H17 2.148 0.233 -1.334
H18 0.646 0.203 -3.278
H19 -0.467 -0.883 -2.457
H20 0.212 1.974 -1.627
H21 -1.296 1.442 -2.334
H22 -1.764 0.028 -0.366
H23 -1.522 1.678 0.162

Displacements:
O1 0.010 0.022 0.025
P2 -0.006 0.020 -0.033
O3 -0.018 -0.019 0.010
O4 0.007 -0.011 0.067
C5 -0.025 -0.009 0.050
C6 -0.016 -0.007 0.007
C7 -0.019 -0.010 -0.043
C8 -0.008 0.012 0.001
C9 0.021 -0.012 0.007
C10 -0.004 0.010 0.000
H11 0.004 -0.019 -0.024
H12 0.011 0.011 0.011
H13 -0.001 0.014 0.020
H14 0.001 0.007 0.016
H15 0.019 0.009 -0.001
H16 -0.002 0.031 -0.033
H17 0.014 -0.022 -0.027
H18 0.001 -0.011 0.004
H19 -0.008 -0.013 -0.006
H20 -0.001 -0.007 -0.023
H21 0.002 -0.011 -0.011
H22 -0.011 0.030 0.012
H23 -0.020 0.022 0.006

Forces:
O1 0.458 -0.839 -1.031
P2 -0.506 -0.983 4.494
O3 2.332 0.635 -0.926
O4 -1.027 -0.361 -4.243
C5 1.555 1.029 -2.877
C6 1.120 0.552 -0.157
C7 0.228 1.051 1.955
C8 -0.228 -1.222 -0.634
C9 -1.336 0.648 -0.416
C10 -0.078 0.483 0.794
H11 -1.685 0.340 0.786
H12 -0.330 0.876 2.736
H13 -0.576 -0.684 0.098
H14 -0.407 -0.575 -0.014
H15 -0.470 0.068 -0.309
H16 0.214 -0.978 -0.336
H17 -0.413 -0.142 -0.003
H18 -0.097 0.178 -0.158
H19 0.262 0.535 0.077
H20 0.284 0.247 0.149
H21 0.511 -0.188 0.492
H22 -0.186 -0.272 -0.131
H23 0.374 -0.397 -0.345

Work:
O1 0.020
P2 0.082
O3 0.032
O4 0.144
C5 0.096
C6 0.011
C7 0.049
C8 0.007
C9 0.019
C10 -0.003
H11 0.016
H12 -0.018
H13 0.004
H14 0.002
H15 0.004
H16 0.010
H17 0.001
H18 0.001
H19 0.005
H20 0.003
H21 0.001
H22 0.004
H23 0.009

Sum of the work: 0.500 eV. Energy above the relaxed shape: 0.493 eV

C(/C=C\c1ccncc1)=C/C=C/c1ccco1

Positions:
C1 -0.454 -0.230 0.840
C2 0.083 1.102 0.670
C3 0.416 1.963 1.654
C4 0.400 1.712 3.100
C5 0.796 0.504 3.677
C6 0.760 0.367 5.059
N7 0.249 1.619 6.149
C8 0.007 2.491 5.341
C9 0.015 2.730 3.975
C10 -0.672 -1.115 -0.161
C11 -0.355 -0.923 -1.555
C12 -0.622 -1.863 -2.487
C13 -0.334 -1.734 -3.889
C14 -0.543 -2.577 -4.942
C15 -0.055 -1.906 -6.103
C16 0.415 -0.710 -5.672
O17 0.254 -0.583 -4.328
H18 -0.737 -0.526 1.842
H19 0.178 1.468 -0.344
H20 0.705 2.966 1.364
H21 1.157 -0.310 3.066
H22 1.068 -0.563 5.518
H23 -0.301 3.270 6.027
H24 -0.286 3.696 3.592
H25 -1.121 -2.067 0.095
H26 0.117 -0.003 -1.871
H27 -1.087 -2.796 -2.194
H28 -0.993 -3.553 -4.885
H29 -0.050 -2.264 -7.117
H30 0.872 0.125 -6.170

Displacements:
C1 0.000 0.000 0.000
C2 0.000 0.000 0.000
C3 0.000 0.000 0.000
C4 0.000 0.000 0.000
C5 0.000 0.000 0.000
C6 0.000 0.000 0.000
N7 -0.118 0.289 0.252
C8 0.000 0.000 0.000
C9 0.000 0.000 0.000
C10 0.000 0.000 0.000
C11 0.000 0.000 0.000
C12 0.000 0.000 0.000
C13 0.000 0.000 0.000
C14 0.000 0.000 0.000
C15 0.000 0.000 0.000
C16 0.000 0.000 0.000
O17 0.000 0.000 0.000
H18 0.000 0.000 0.000
H19 0.000 0.000 0.000
H20 0.000 0.000 0.000
H21 0.000 0.000 0.000
H22 0.000 0.000 0.000
H23 0.000 0.000 0.000
H24 0.000 0.000 0.000
H25 0.000 0.000 0.000
H26 0.000 0.000 0.000
H27 0.000 0.000 0.000
H28 0.000 0.000 0.000
H29 0.000 0.000 0.000
H30 0.000 0.000 0.000

Forces:
C1 0.010 0.018 0.047
C2 0.026 -0.032 -0.002
C3 0.007 0.030 0.053
C4 -0.684 1.967 0.008
C5 0.055 -0.670 2.493
C6 -0.652 1.469 1.404
N7 3.547 -10.120 -1.319
C8 -2.253 6.687 -0.091
C9 0.521 -1.071 -2.248
C10 0.016 -0.002 -0.036
C11 -0.017 -0.023 -0.009
C12 0.005 0.022 0.021
C13 -0.008 -0.002 0.009
C14 -0.004 0.009 0.006
C15 0.013 -0.011 -0.015
C16 -0.008 0.021 0.019
O17 0.011 -0.008 -0.019
H18 -0.010 -0.007 -0.013
H19 0.003 0.001 -0.004
H20 -0.018 -0.007 0.007
H21 0.026 -0.076 0.075
H22 -0.064 0.212 0.250
H23 -0.522 1.695 -0.805
H24 0.014 -0.076 0.158
H25 -0.007 -0.018 0.011
H26 -0.001 0.000 -0.003
H27 -0.003 0.001 0.001
H28 0.004 -0.002 0.000
H29 -0.002 0.002 0.001
H30 -0.003 -0.008 0.002

Work:
C1 0.000
C2 0.000
C3 0.000
C4 0.000
C5 0.000
C6 0.000
N7 1.838
C8 0.000
C9 0.000
C10 0.000
C11 0.000
C12 0.000
C13 0.000
C14 0.000
C15 0.000
C16 0.000
O17 0.000
H18 0.000
H19 0.000
H20 0.000
H21 0.000
H22 0.000
H23 0.000
H24 0.000
H25 0.000
H26 0.000
H27 0.000
H28 0.000
H29 0.000
H30 0.000

Sum of the work: 1.838 eV. Energy above the relaxed shape: 2.499 eV